## Vibrations, calculated (isolated molecules, harmonic)

### CC(=O)N[C@@H](CC=O)CCC(=O)O, C8H13NO4

Vibrational wavenumbers, cm⁻¹: 35, 48, 63, 68, 86, 100, 103, 144, 148, 225, 240, 286, 310, 402, 428, 465, 512, 521, 551, 610, 629, 651, 664, 699, 792, 812, 851, 895, 942, 984, 1003, 1017, 1042, 1061, 1066, 1129, 1150, 1181, 1219, 1249, 1274, 1281, 1326, 1339, 1378, 1394, 1409, 1416, 1428, 1435, 1447, 1468, 1481, 1483, 1495, 1546, 1736, 1771, 1812, 2940, 3027, 3051, 3057, 3061, 3072, 3097, 3111, 3116, 3144, 3146, 3633, 3776
Zero-point energy: 5.798 eV
Entropy at 298.15 K (vibrations below 60 cm^-1 counted as 60): 507.7 J/(mol K)
Rotational constants (GHz): 1.000, 0.582, 0.430

### CC(=O)C/C=N/CNC(C)=O, C7H12N2O2

Vibrational wavenumbers, cm⁻¹: 30, 35, 43, 68, 96, 99, 166, 182, 248, 275, 336, 373, 406, 453, 456, 536, 546, 612, 622, 674, 787, 866, 882, 955, 983, 1008, 1036, 1060, 1075, 1096, 1121, 1153, 1204, 1267, 1276, 1292, 1310, 1394, 1404, 1406, 1420, 1460, 1475, 1480, 1484, 1492, 1495, 1548, 1712, 1745, 1778, 3034, 3038, 3041, 3057, 3059, 3106, 3120, 3126, 3142, 3152, 3164, 3659
Zero-point energy: 5.184 eV
Entropy at 298.15 K (vibrations below 60 cm^-1 counted as 60): 473.2 J/(mol K)
Rotational constants (GHz): 1.814, 0.627, 0.509

### CC(=O)C/C=N\CNC(C)=O, C7H12N2O2

Vibrational wavenumbers, cm⁻¹: 50, 80, 88, 92, 112, 119, 134, 172, 236, 320, 346, 395, 425, 452, 502, 550, 574, 608, 641, 665, 798, 855, 898, 925, 950, 1005, 1008, 1033, 1063, 1097, 1123, 1148, 1190, 1242, 1274, 1295, 1333, 1393, 1394, 1407, 1419, 1459, 1476, 1480, 1488, 1497, 1526, 1561, 1712, 1736, 1771, 3044, 3050, 3052, 3077, 3108, 3120, 3123, 3128, 3131, 3162, 3163, 3636
Zero-point energy: 5.202 eV
Entropy at 298.15 K (vibrations below 60 cm^-1 counted as 60): 459.9 J/(mol K)
Rotational constants (GHz): 1.278, 1.120, 0.755

### C1CC[C@@H](CCC[C@@H]2CC[C@@H]3CCCC[C@@H]3NCN2)CNC1, C19H37N3

Vibrational wavenumbers, cm⁻¹: 17, 21, 38, 69, 74, 92, 110, 131, 143, 169, 181, 209, 227, 242, 247, 260, 280, 309, 318, 333, 338, 354, 358, 386, 412, 437, 456, 460, 492, 526, 537, 552, 592, 617, 626, 638, 692, 699, 734, 754, 777, 779, 807, 825, 829, 830, 855, 873, 884, 896, 910, 914, 918, 926, 936, 956, 974, 991, 999, 1007, 1026, 1040, 1053, 1058, 1072, 1078, 1095, 1097, 1098, 1114, 1117, 1122, 1128, 1140, 1157, 1161, 1176, 1192, 1199, 1206, 1214, 1222, 1230, 1238, 1256, 1269, 1280, 1282, 1294, 1303, 1305, 1314, 1320, 1324, 1332, 1344, 1348, 1355, 1360, 1363, 1366, 1375, 1376, 1380, 1386, 1389, 1391, 1393, 1397, 1398, 1406, 1408, 1410, 1411, 1415, 1421, 1476, 1482, 1484, 1486, 1487, 1491, 1493, 1495, 1499, 1500, 1500, 1502, 1508, 1510, 1516, 1518, 1522, 1530, 2993, 3004, 3009, 3011, 3015, 3016, 3018, 3018, 3019, 3022, 3024, 3026, 3027, 3029, 3030, 3031, 3040, 3046, 3047, 3053, 3054, 3059, 3061, 3064, 3067, 3071, 3071, 3072, 3076, 3080, 3081, 3082, 3096, 3105, 3501, 3561, 3572
Zero-point energy: 15.112 eV
Entropy at 298.15 K (vibrations below 60 cm^-1 counted as 60): 627.5 J/(mol K)
Rotational constants (GHz): 0.577, 0.114, 0.107

### N#Cc1c(CO)ccnc1S(N)(=O)=O, C7H7N3O3S

Vibrational wavenumbers, cm⁻¹: 2, 53, 96, 116, 142, 142, 200, 238, 242, 251, 265, 321, 328, 410, 421, 451, 476, 523, 570, 578, 583, 600, 651, 699, 777, 819, 863, 867, 919, 1002, 1038, 1094, 1102, 1114, 1188, 1207, 1219, 1250, 1270, 1279, 1308, 1416, 1429, 1456, 1495, 1507, 1598, 1603, 1630, 2280, 3014, 3051, 3192, 3236, 3538, 3648, 3865
Zero-point energy: 4.007 eV
Entropy at 298.15 K (vibrations below 60 cm^-1 counted as 60): 480.1 J/(mol K)
Rotational constants (GHz): 1.171, 0.458, 0.354

### C/N=C(\CC(F)F)c1ccc(OC)cc1, C11H13F2NO

Vibrational wavenumbers, cm⁻¹: 24, 50, 57, 68, 102, 113, 140, 153, 219, 250, 262, 307, 325, 349, 392, 423, 448, 473, 507, 523, 561, 593, 646, 648, 733, 752, 826, 829, 848, 900, 964, 971, 988, 1028, 1068, 1081, 1089, 1107, 1111, 1135, 1150, 1163, 1182, 1196, 1213, 1233, 1299, 1307, 1328, 1334, 1345, 1404, 1433, 1433, 1446, 1480, 1486, 1506, 1507, 1517, 1526, 1556, 1621, 1656, 1692, 3020, 3026, 3088, 3090, 3096, 3107, 3134, 3147, 3162, 3191, 3208, 3210, 3223
Zero-point energy: 6.123 eV
Entropy at 298.15 K (vibrations below 60 cm^-1 counted as 60): 512.0 J/(mol K)
Rotational constants (GHz): 1.129, 0.289, 0.251